Conformers (computed, isolated molecules, atoms numbered as in the SMILES, hydrogens last, from a machine-learned potential, ±0.004 eV)

COCS(=O)(=O)[C@]1(Cl)NC[C@](C)([P@@](C)CN)[C@H](NO)N1C:

conformer: shape, energy above the lowest (eV)
1: C1-O2-C3-S4 -68°; O2-C3-S4-O5 -38°; C3-S4-C7-Cl8 -170°; C10-C11-P13-C14 79°; C11-P13-C15-N16 94°; S4 on C7 equatorial; Cl8 on C7 axial; C12 on C11 equatorial; P13 on C11 axial; N18 on C17 equatorial; C21 on N20 equatorial; hydrogen bond N18-H···N16 2.04 Å, 0.000
2: C1-O2-C3-S4 79°; O2-C3-S4-O5 58°; C3-S4-C7-Cl8 -175°; C10-C11-P13-C14 77°; C11-P13-C15-N16 -178°, 0.116
3: C1-O2-C3-S4 78°; O2-C3-S4-O5 172°; C3-S4-C7-Cl8 61°; C10-C11-P13-C14 -33°; C11-P13-C15-N16 95°; hydrogen bond N9-H···O2 2.13 Å; hydrogen bond O19-H···O6 2.00 Å, 0.157
4: C1-O2-C3-S4 84°; O2-C3-S4-O5 -153°; C3-S4-C7-Cl8 70°; C10-C11-P13-C14 -25°; C11-P13-C15-N16 90°; hydrogen bond N18-H···O6 2.01 Å, 0.192
5: C1-O2-C3-S4 83°; O2-C3-S4-O5 -48°; C3-S4-C7-Cl8 57°; C10-C11-P13-C14 48°; C11-P13-C15-N16 -180°; hydrogen bond N9-H···O2 2.10 Å, 0.204

COCS(=O)(=O)[C@]1(Cl)NC[C@@](C)([P@](C)CN)[C@@H](NO)N1C:

1: C1-O2-C3-S4 -180°; O2-C3-S4-O5 173°; C3-S4-C7-Cl8 49°; C10-C11-P13-C14 -86°; C11-P13-C15-N16 -105°; hydrogen bond N9-H···O2 2.10 Å; hydrogen bond O19-H···N16 1.92 Å, 0.000
2: C1-O2-C3-S4 171°; O2-C3-S4-O5 176°; C3-S4-C7-Cl8 58°; C10-C11-P13-C14 61°; C11-P13-C15-N16 -172°; S4 on C7 axial; Cl8 on C7 equatorial; C12 on C11 equatorial; P13 on C11 axial; N18 on C17 equatorial; C21 on N20 equatorial; hydrogen bond N9-H···O2 2.07 Å, 0.264
3: C1-O2-C3-S4 90°; O2-C3-S4-O5 82°; C3-S4-C7-Cl8 -36°; C10-C11-P13-C14 -39°; C11-P13-C15-N16 -69°; hydrogen bond N9-H···O5 2.27 Å; hydrogen bond N18-H···N16 2.23 Å, 0.342
4: C1-O2-C3-S4 84°; O2-C3-S4-O5 -46°; C3-S4-C7-Cl8 65°; C10-C11-P13-C14 70°; C11-P13-C15-N16 -174°; hydrogen bond N9-H···O2 2.19 Å, 0.454
5: C1-O2-C3-S4 -173°; O2-C3-S4-O5 -54°; C3-S4-C7-Cl8 -33°; C10-C11-P13-C14 -48°; C11-P13-C15-N16 74°; S4 on C7 axial; Cl8 on C7 equatorial; C12 on C11 equatorial; P13 on C11 axial; N18 on C17 equatorial; C21 on N20 equatorial; hydrogen bond N9-H···O6 2.27 Å; hydrogen bond O19-H···N20 2.13 Å, 0.514

COCS(=O)(=O)[C@]1(SC)CCCCC[C@H]1O[C@]1(S)O[C@@H]1Cl:

1: C1-O2-C3-S4 179°; O2-C3-S4-O5 144°; C3-S4-C7-S8 -48°; S4-C7-S8-C9 -68°; C14-C15-O16-C17 -75°, 0.000
2: C1-O2-C3-S4 -79°; O2-C3-S4-O5 176°; C3-S4-C7-S8 -37°; S4-C7-S8-C9 87°; C14-C15-O16-C17 -77°, 0.019
3: C1-O2-C3-S4 -150°; O2-C3-S4-O5 -29°; C3-S4-C7-S8 -38°; S4-C7-S8-C9 -67°; C14-C15-O16-C17 -108°, 0.115
4: C1-O2-C3-S4 84°; O2-C3-S4-O5 -34°; C3-S4-C7-S8 63°; S4-C7-S8-C9 76°; C14-C15-O16-C17 -59°, 0.143

COCS(=O)(=O)[C@]1(SC)CCCCC[C@H]1O[C@@]1(S)O[C@H]1Cl:

1: C1-O2-C3-S4 93°; O2-C3-S4-O5 86°; C3-S4-C7-S8 -34°; S4-C7-S8-C9 -75°; C14-C15-O16-C17 -72°, 0.000
2: C1-O2-C3-S4 -147°; O2-C3-S4-O5 -31°; C3-S4-C7-S8 -35°; S4-C7-S8-C9 -69°; C14-C15-O16-C17 -71°, 0.027
3: C1-O2-C3-S4 -73°; O2-C3-S4-O5 84°; C3-S4-C7-S8 -48°; S4-C7-S8-C9 87°; C14-C15-O16-C17 -75°, 0.036
4: C1-O2-C3-S4 -85°; O2-C3-S4-O5 159°; C3-S4-C7-S8 -58°; S4-C7-S8-C9 -80°; C14-C15-O16-C17 -46°, 0.130

COCS(=O)(=O)[C@]1(SC)CCCCC[C@@H]1O[C@]1(S)O[C@H]1Cl:

1: C1-O2-C3-S4 88°; O2-C3-S4-O5 -155°; C3-S4-C7-S8 164°; S4-C7-S8-C9 64°; C14-C15-O16-C17 74°, 0.000
2: C1-O2-C3-S4 -71°; O2-C3-S4-O5 -21°; C3-S4-C7-S8 172°; S4-C7-S8-C9 -70°; C14-C15-O16-C17 73°, 0.010
3: C1-O2-C3-S4 178°; O2-C3-S4-O5 176°; C3-S4-C7-S8 176°; S4-C7-S8-C9 -83°; C14-C15-O16-C17 90°, 0.063
4: C1-O2-C3-S4 70°; O2-C3-S4-O5 -97°; C3-S4-C7-S8 160°; S4-C7-S8-C9 59°; C14-C15-O16-C17 89°, 0.092
5: C1-O2-C3-S4 84°; O2-C3-S4-O5 -41°; C3-S4-C7-S8 68°; S4-C7-S8-C9 73°; C14-C15-O16-C17 60°, 0.118

COCS(=O)(=O)[C@H]1CC[C@@H](S)C[C@H](Cl)CC1:

1: C1-O2-C3-S4 -84°; O2-C3-S4-O5 175°; C3-S4-C7-C8 68°; C9-C10-S11-H28 64°, 0.000
2: C1-O2-C3-S4 84°; O2-C3-S4-O5 -46°; C3-S4-C7-C8 168°; C9-C10-S11-H28 -48°, 0.024
3: C1-O2-C3-S4 -86°; O2-C3-S4-O5 61°; C3-S4-C7-C8 170°; C9-C10-S11-H28 -51°, 0.025
4: C1-O2-C3-S4 85°; O2-C3-S4-O5 168°; C3-S4-C7-C8 57°; C9-C10-S11-H28 -52°, 0.047
5: C1-O2-C3-S4 -85°; O2-C3-S4-O5 48°; C3-S4-C7-C8 69°; C9-C10-S11-H28 67°, 0.079